# Isomers (computed, gas phase, 298.15 K, ±0.3 kcal/mol)

## C12H16N2O2

{"isomer": "CCOc1ccc(/C=C\\C2(O)CCC2)nn1", "delta_h_relative_to_the_lowest_isomer_listed_kcal_per_mol": 0.0}
{"isomer": "CCOc1ccc(/C=C/C2(O)CCC2)nn1", "delta_h_relative_to_the_lowest_isomer_listed_kcal_per_mol": 1.0}

## C10H14O2

{"isomer": "COC[C@H]1CC[C@@H]1c1ccco1", "delta_h_relative_to_the_lowest_isomer_listed_kcal_per_mol": 0.0}
{"isomer": "COC[C@H]1CC[C@H]1c1ccco1", "delta_h_relative_to_the_lowest_isomer_listed_kcal_per_mol": 1.7}

## C9H19N5O3S

{"isomer": "NS(=O)(=O)[C@H]1C[C@H](NC(=O)C2NCCN2)CCN1", "delta_h_relative_to_the_lowest_isomer_listed_kcal_per_mol": 0.0}
{"isomer": "NS(=O)(=O)[C@H]1C[C@@H](NC(=O)C2NCCN2)CCN1", "delta_h_relative_to_the_lowest_isomer_listed_kcal_per_mol": 0.1}